Computed geometry (gas phase, Å, at the energy minimum):

26
C9H15NO
H 1.481 -0.168 2.212
H 1.247 -1.422 0.997
C 0.587 0.829 -3.370
O -0.461 1.196 -3.847
N 0.698 -0.354 -2.619
C 0.819 -0.972 1.891
H 1.750 2.400 -4.214
H -0.502 0.909 3.353
H 2.588 0.830 -4.103
C 0.313 -0.405 -1.402
C -0.227 0.714 -0.636
H -0.341 1.643 -1.181
H 0.801 -1.731 2.674
H -0.987 1.635 1.039
H -1.150 -0.688 3.736
H -1.561 -2.353 1.967
H 0.412 -1.367 -0.911
C 1.905 1.515 -3.606
H -1.183 -2.040 0.273
C -1.523 -1.580 1.199
H 2.353 1.786 -2.650
C -0.600 -0.444 1.655
H -2.535 -1.211 1.036
C -1.132 0.100 2.983
C -0.606 0.695 0.653
H -2.147 0.483 2.868

Structure: CC(=O)/N=C\C=C/C(C)(C)C

20
C6H10BrNO2
O 2.648 1.086 1.391
Br 3.177 -2.129 -0.182
C 0.702 -0.774 -0.679
H -1.225 -0.954 1.278
H -1.952 -0.734 -1.328
O 2.920 1.000 -0.763
C -1.100 0.104 1.039
C -2.347 0.656 0.314
H -2.419 1.736 0.425
H 1.574 -0.981 1.315
C -1.678 0.277 -1.025
H 0.247 -1.766 -0.661
H -1.794 0.949 -1.873
C 1.862 -0.800 0.286
H 1.085 -0.597 -1.684
H -0.737 0.631 1.918
N 2.549 0.542 0.302
H 0.119 1.271 -0.332
H -3.310 0.208 0.546
C -0.321 0.273 -0.287

Structure: O=[N+]([O-])[C@H](Br)CC1CCC1

28
C9H10F3N3OSSi
S -4.037 -1.341 0.555
H 0.962 -1.970 -1.413
C -2.034 -2.590 -0.409
F 2.276 2.049 3.345
C 0.863 1.674 0.993
C -0.111 2.330 -1.805
H -0.198 2.003 -2.842
C -0.410 -0.479 -0.651
H -0.129 1.832 1.418
N -0.818 -2.854 -0.909
Si 0.716 1.027 -0.771
N -1.630 -0.222 -0.156
C -2.423 -1.289 -0.044
H 3.050 1.401 -1.455
C 2.389 0.534 -1.411
H 2.854 -0.206 -0.759
H -3.055 -4.573 -0.356
F 0.446 0.975 3.657
C -3.101 -3.511 -0.162
C -0.031 -1.793 -1.018
H 2.325 0.115 -2.416
H -1.115 2.531 -1.431
H 1.419 2.613 1.043
H 0.455 3.261 -1.794
O 1.563 0.663 1.756
C 1.645 0.901 3.070
N -4.190 -2.989 0.335
F 2.320 -0.088 3.630

Structure: C[Si](C)(COC(F)(F)F)c1cnc2cnsc2n1

38
C13H22N2O
H 0.958 -3.354 0.523
C 0.558 1.242 0.286
H 0.639 2.099 0.958
H 4.980 -0.451 1.402
H 3.018 0.904 0.958
C -2.226 0.177 -2.271
C 0.593 -0.073 1.040
H -0.091 0.183 -2.172
H -3.077 0.116 -1.584
C -0.828 -1.184 -0.697
H -0.703 2.251 -1.139
H -3.203 2.444 -1.777
H 1.311 -1.223 -0.601
H 1.389 1.288 -0.423
O -2.620 2.601 -2.523
H -2.268 -0.727 -2.885
C -0.748 1.353 -0.524
C -2.419 1.366 -3.197
C 1.812 -0.428 1.893
C -0.929 0.137 -1.466
H -0.275 -0.100 1.712
H -0.296 -2.653 1.537
H -1.678 -1.261 -0.010
C 1.706 -1.959 2.060
N 4.173 -0.370 2.004
N 3.041 -0.086 1.176
H 2.685 -2.395 1.880
C -1.903 1.510 0.367
C -2.861 1.636 1.090
H -0.910 -2.016 -1.400
H -3.693 1.754 1.739
H 4.345 0.388 2.658
C 0.464 -1.261 0.093
C 0.652 -2.444 1.036
H 1.781 0.082 2.866
H -3.261 1.165 -3.865
H -1.534 1.509 -3.818
H 1.419 -2.221 3.077

Structure: C#C[C@H]1C[C@H]2[C@@H](CC[C@H]2NN)C[C@H]1CCO

38
C13H22N2O
H 0.680 0.859 2.005
C 1.135 0.728 -2.827
H -2.161 1.155 -0.561
C 0.031 -0.461 -1.039
O 0.207 -0.946 3.672
H -1.472 0.226 4.039
H 0.853 -1.112 0.855
H -0.477 2.067 2.516
H 2.438 -1.352 -0.558
N 2.477 -0.600 -1.233
C -1.287 1.367 0.063
H 0.447 2.688 -2.081
H 0.855 1.282 -0.134
H -0.845 1.621 -2.619
C -3.470 -1.769 -0.288
C 1.226 -0.569 -1.988
H -2.361 0.696 1.794
H 3.955 0.009 -2.409
C -1.376 0.530 1.349
H -0.005 -2.379 -0.022
C -1.279 -0.981 1.024
N 3.623 -0.871 -2.040
H 0.198 -1.333 4.549
C 0.120 1.649 -2.108
H 2.118 1.194 -2.878
H -1.235 -1.532 1.963
C -0.337 0.992 2.375
H 1.147 -1.462 -2.627
H -1.321 2.429 0.316
C -0.425 0.332 3.737
C -0.009 -1.313 0.216
H 0.825 0.518 -3.850
H 0.081 0.956 4.477
C -2.481 -1.419 0.307
C -0.032 1.031 -0.723
H 3.362 -1.446 -2.838
H -0.860 -0.700 -1.633
H -4.343 -2.085 -0.803

Structure: C#C[C@H]1C[C@H]2[C@@H](CC[C@H]2NN)C[C@@H]1CCO

38
C13H22N2O
H 1.328 0.853 0.295
H -0.025 0.843 2.522
C -0.183 -0.535 0.880
H 0.655 3.681 -3.662
H -0.056 -0.366 -2.995
C -1.320 0.200 0.197
H -0.356 -1.615 0.791
H -0.021 -1.054 5.026
C 0.305 1.571 -2.180
H -0.477 1.700 -4.182
H 2.096 -0.415 -1.724
N -0.822 -0.984 3.217
C 1.156 -0.229 0.221
C 0.012 0.079 -1.998
H -1.775 -0.845 2.909
H -2.391 -3.719 -1.757
H 0.201 2.120 -1.243
H 1.606 -1.536 3.198
N -0.784 -0.564 4.581
H 2.118 0.141 3.063
H 3.162 -0.584 1.044
C 1.561 -0.652 2.564
H 0.988 -1.716 -1.302
C 2.136 -0.930 1.156
O -0.263 3.611 -3.394
H -2.288 -0.045 0.639
H 2.122 -2.002 0.947
H -1.177 1.278 0.304
C -0.569 2.235 -3.230
C 0.082 -0.242 2.352
H -0.572 0.430 4.637
H -1.618 2.211 -2.942
C -1.770 -1.555 -1.483
C 1.142 -0.635 -1.240
H -2.106 0.461 -1.790
C -1.353 -0.161 -1.303
C -2.096 -2.707 -1.629
H 1.350 1.678 -2.488

Structure: C#C[C@H]1C[C@H]2[C@@H](CC[C@@H]2NN)C[C@@H]1CCO